Computed conformers (isolated molecules, atoms numbered as in the SMILES, hydrogens last, ±0.4 kJ/mol):

CS[C@@]1(N)C[C@H]1S:

conformer,shape,relative energy (kJ/mol)
1,C1-S2-C3-N4 66°; S2-C3-N4-H11 53°; C5-C6-S7-H16 47°,0.00
2,C1-S2-C3-N4 64°; S2-C3-N4-H11 54°; C5-C6-S7-H16 -95°,3.17
3,C1-S2-C3-N4 69°; S2-C3-N4-H11 -64°; C5-C6-S7-H16 162°,3.33
4,C1-S2-C3-N4 -72°; S2-C3-N4-H11 67°; C5-C6-S7-H16 40°,6.03
5,C1-S2-C3-N4 -73°; S2-C3-N4-H11 -51°; C5-C6-S7-H16 -93°,8.01

CS[C@@]1(N)CC[C@@H](O[C@H]2C[C@@H](C=O)N2C(N)=O)NC1:

conformer,shape,relative energy (kJ/mol)
1,C1-S2-C3-N4 -62°; S2-C3-N4-H23 -164°; C6-C7-O8-C9 -167°; C7-O8-C9-C10 169°; C10-C11-C12-O13 -173°; S2 on C3 equatorial; N4 on C3 axial; O8 on C7 axial; hydrogen bond N16-H···O13 2.21 Å; hydrogen bond N18-H···O17 1.98 Å,0.00
2,C1-S2-C3-N4 -62°; S2-C3-N4-H23 -163°; C6-C7-O8-C9 -167°; C7-O8-C9-C10 165°; C10-C11-C12-O13 -174°; S2 on C3 equatorial; N4 on C3 axial; O8 on C7 axial; hydrogen bond N16-H···O13 2.19 Å; hydrogen bond N18-H···O17 1.97 Å,0.08
3,C1-S2-C3-N4 -66°; S2-C3-N4-H23 -178°; C6-C7-O8-C9 -158°; C7-O8-C9-C10 160°; C10-C11-C12-O13 -31°; S2 on C3 axial; N4 on C3 equatorial; O8 on C7 equatorial; hydrogen bond N16-H···N18 1.94 Å,3.92
4,C1-S2-C3-N4 53°; S2-C3-N4-H23 -65°; C6-C7-O8-C9 -166°; C7-O8-C9-C10 79°; C10-C11-C12-O13 -32°; S2 on C3 axial; N4 on C3 equatorial; O8 on C7 equatorial,16.59
5,C1-S2-C3-N4 59°; S2-C3-N4-H23 62°; C6-C7-O8-C9 -168°; C7-O8-C9-C10 78°; C10-C11-C12-O13 -31°; S2 on C3 axial; N4 on C3 equatorial; O8 on C7 equatorial,19.18

CS[C@@]1(N)CC[C@@H](O[C@H]2C[C@H](C=O)N2C(N)=O)NC1:

conformer,shape,relative energy (kJ/mol)
1,C1-S2-C3-N4 -61°; S2-C3-N4-H23 -164°; C6-C7-O8-C9 -165°; C7-O8-C9-C10 165°; C10-C11-C12-O13 120°; S2 on C3 equatorial; N4 on C3 axial; O8 on C7 axial; hydrogen bond N18-H···O17 1.98 Å,0.00
2,C1-S2-C3-N4 -174°; S2-C3-N4-H23 68°; C6-C7-O8-C9 -168°; C7-O8-C9-C10 138°; C10-C11-C12-O13 -34°; hydrogen bond N16-H···N18 1.98 Å,13.44
3,C1-S2-C3-N4 -56°; S2-C3-N4-H23 -58°; C6-C7-O8-C9 -165°; C7-O8-C9-C10 160°; C10-C11-C12-O13 -83°; S2 on C3 equatorial; N4 on C3 axial; O8 on C7 axial; hydrogen bond N18-H···O17 1.98 Å,15.92
4,C1-S2-C3-N4 54°; S2-C3-N4-H23 60°; C6-C7-O8-C9 -156°; C7-O8-C9-C10 170°; C10-C11-C12-O13 108°; hydrogen bond N16-H···N18 1.94 Å,24.69
5,C1-S2-C3-N4 -169°; S2-C3-N4-H23 77°; C6-C7-O8-C9 -161°; C7-O8-C9-C10 -57°; C10-C11-C12-O13 28°; S2 on C3 equatorial; N4 on C3 axial; O8 on C7 axial,28.49